## Enthalpies of isomers of C4H6ClNO2, computed (gas phase, 298.15 K, from a machine-learned potential, ±0.008 eV)

isomer: relative enthalpy (eV)
- NC(=O)/C=C/OCCl: 0.000
- NC(=O)/C=C\OCCl: 0.052